**Vibrations, computed (gas phase, harmonic)**

CN(C)[C@@H]1CCC[C@@H](C(=O)Nc2ccccc2)C[C@](F)(/C=N/O)C1, C18H26FN3O2:

Vibrational wavenumbers, cm⁻¹: 24, 26, 41, 58, 66, 74, 91, 100, 118, 142, 164, 167, 205, 216, 226, 254, 261, 266, 290, 294, 315, 333, 336, 361, 363, 386, 398, 413, 431, 438, 445, 462, 488, 509, 515, 527, 544, 589, 625, 647, 695, 704, 752, 756, 767, 776, 823, 845, 847, 868, 883, 898, 917, 923, 928, 956, 958, 982, 985, 998, 1004, 1015, 1024, 1037, 1050, 1064, 1069, 1083, 1106, 1109, 1117, 1122, 1150, 1162, 1172, 1178, 1188, 1196, 1216, 1225, 1242, 1255, 1278, 1280, 1288, 1295, 1304, 1313, 1322, 1338, 1344, 1354, 1355, 1360, 1388, 1396, 1406, 1409, 1422, 1444, 1449, 1473, 1478, 1482, 1491, 1493, 1500, 1502, 1508, 1515, 1522, 1524, 1535, 1595, 1653, 1654, 1703, 1758, 2928, 2935, 2949, 3024, 3031, 3032, 3045, 3065, 3068, 3069, 3087, 3092, 3095, 3100, 3108, 3113, 3128, 3146, 3156, 3159, 3185, 3194, 3209, 3254, 3506, 3829
Zero-point energy: 1124 kJ/mol
Entropy at 298.15 K (vibrations below 60 cm^-1 counted as 60): 663.1 J/(mol K)
Rotational constants (GHz): 0.472, 0.119, 0.104

NCc1cccc(N)c1Cl, C7H9ClN2:

Vibrational wavenumbers, cm⁻¹: 91, 101, 173, 238, 250, 278, 323, 339, 348, 439, 472, 517, 541, 565, 606, 649, 734, 777, 805, 875, 888, 905, 980, 997, 1057, 1097, 1116, 1141, 1168, 1189, 1284, 1334, 1345, 1377, 1395, 1491, 1503, 1510, 1628, 1638, 1663, 1666, 3061, 3108, 3177, 3184, 3204, 3500, 3573, 3584, 3682
Zero-point energy: 404 kJ/mol
Entropy at 298.15 K (vibrations below 60 cm^-1 counted as 60): 398.5 J/(mol K)
Rotational constants (GHz): 1.478, 1.145, 0.681